**Weakest bonds, computed (gas phase, 298.15 K, machine-learned potential, ±2 kJ/mol)**

{"molecule": "COc1ccc(COO)cc1", "weakest_bond": "O-O", "bond_dissociation_enthalpy_kj_per_mol": 188}
{"molecule": "O=C(O)COC(=O)CN[N+](=O)[O-]", "weakest_bond": "N-N", "bond_dissociation_enthalpy_kj_per_mol": 210}
{"molecule": "CC(=O)CCCOO", "weakest_bond": "O-O", "bond_dissociation_enthalpy_kj_per_mol": 197}
{"molecule": "O=C(O)C(N[N+](=O)[O-])Oc1ccccc1", "weakest_bond": "N-N", "bond_dissociation_enthalpy_kj_per_mol": 199}
{"molecule": "C=CCC(=O)OOC", "weakest_bond": "O-O", "bond_dissociation_enthalpy_kj_per_mol": 154}
{"molecule": "C#CCCN(C)[N+](=O)[O-]", "weakest_bond": "N-N", "bond_dissociation_enthalpy_kj_per_mol": 196}
{"molecule": "O=[N+]([O-])N1CCC(c2ccccc2)C1", "weakest_bond": "N-N", "bond_dissociation_enthalpy_kj_per_mol": 196}
{"molecule": "CC(=O)OOCc1ccc([N+](=O)[O-])cc1", "weakest_bond": "O-O", "bond_dissociation_enthalpy_kj_per_mol": 154}
{"molecule": "CC([SiH3])OO", "weakest_bond": "O-O", "bond_dissociation_enthalpy_kj_per_mol": 153}